Vibrations (calculated, gas phase, harmonic)

**C1CC[C@H]2CCSC[C@]23CCCC[C@H]3SC1, C14H24S2**

Vibrational wavenumbers, cm⁻¹: 79, 102, 108, 139, 155, 182, 215, 232, 258, 279, 288, 310, 338, 339, 355, 368, 415, 428, 453, 486, 512, 521, 549, 604, 676, 692, 716, 762, 770, 785, 814, 820, 832, 866, 874, 895, 910, 926, 938, 961, 973, 988, 1012, 1019, 1033, 1061, 1068, 1088, 1098, 1105, 1116, 1133, 1148, 1156, 1171, 1191, 1211, 1218, 1238, 1244, 1255, 1274, 1289, 1294, 1302, 1315, 1320, 1324, 1333, 1346, 1368, 1369, 1377, 1381, 1387, 1396, 1398, 1406, 1416, 1470, 1474, 1478, 1480, 1488, 1494, 1497, 1497, 1500, 1510, 1512, 2998, 3006, 3011, 3015, 3027, 3028, 3031, 3032, 3035, 3039, 3043, 3050, 3051, 3061, 3072, 3073, 3078, 3089, 3091, 3093, 3108, 3116, 3131, 3135
Zero-point energy: 948.6 kJ/mol
Entropy at 298.15 K (vibrations below 60 cm^-1 counted as 60): 496.8 J/(mol K)
Rotational constants (GHz): 0.553, 0.429, 0.302

**C1CC[C@H]2CCSC[C@@]23CCCC[C@H]3SC1, C14H24S2**

Vibrational wavenumbers, cm⁻¹: 81, 106, 119, 152, 167, 182, 199, 221, 264, 278, 294, 314, 335, 339, 358, 373, 390, 422, 450, 472, 497, 522, 552, 606, 641, 682, 707, 748, 758, 793, 804, 821, 831, 861, 883, 898, 905, 932, 953, 960, 982, 986, 1014, 1035, 1056, 1062, 1073, 1093, 1100, 1112, 1127, 1132, 1148, 1155, 1174, 1184, 1224, 1230, 1244, 1248, 1258, 1270, 1288, 1292, 1300, 1317, 1324, 1327, 1347, 1353, 1366, 1370, 1378, 1381, 1385, 1391, 1392, 1400, 1424, 1462, 1466, 1474, 1476, 1490, 1494, 1496, 1502, 1504, 1513, 1517, 3000, 3007, 3015, 3017, 3020, 3027, 3030, 3034, 3037, 3039, 3040, 3051, 3054, 3060, 3070, 3074, 3083, 3083, 3089, 3096, 3103, 3104, 3105, 3163
Zero-point energy: 948.6 kJ/mol
Entropy at 298.15 K (vibrations below 60 cm^-1 counted as 60): 495.7 J/(mol K)
Rotational constants (GHz): 0.544, 0.404, 0.330

**C#CC[C@H]1N[C@H]1C#C, C7H7N**

Vibrational wavenumbers, cm⁻¹: 48, 130, 145, 210, 311, 339, 369, 482, 546, 591, 637, 644, 656, 667, 804, 821, 935, 945, 968, 994, 1019, 1138, 1168, 1208, 1251, 1285, 1325, 1408, 1470, 1476, 2178, 2183, 3056, 3104, 3152, 3168, 3464, 3465, 3524
Zero-point energy: 306.8 kJ/mol
Entropy at 298.15 K (vibrations below 60 cm^-1 counted as 60): 370.7 J/(mol K)
Rotational constants (GHz): 2.962, 1.596, 1.166

**CC(C)(C)C/C=C/C(=O)CC=O, C10H16O2**

Vibrational wavenumbers, cm⁻¹: 24, 51, 57, 71, 93, 149, 189, 216, 234, 260, 276, 281, 316, 340, 370, 408, 414, 467, 476, 549, 554, 680, 756, 779, 862, 906, 917, 934, 953, 955, 964, 1011, 1020, 1038, 1060, 1064, 1116, 1160, 1190, 1236, 1264, 1277, 1289, 1307, 1331, 1338, 1367, 1403, 1407, 1416, 1432, 1475, 1481, 1487, 1491, 1495, 1512, 1516, 1525, 1685, 1723, 1775, 2955, 3016, 3023, 3024, 3029, 3070, 3079, 3098, 3100, 3102, 3106, 3108, 3112, 3151, 3167, 3174
Zero-point energy: 632.2 kJ/mol
Entropy at 298.15 K (vibrations below 60 cm^-1 counted as 60): 493.0 J/(mol K)
Rotational constants (GHz): 1.491, 0.503, 0.427